Computed isomers (isolated molecules, 298.15 K):

C6H6F2N2O2 (±0.2 kcal/mol):

isomer: relative enthalpy (kcal/mol)
- Cc1noc(O/C=C/C(F)F)n1: 0.0
- Cc1noc(O/C=C\C(F)F)n1: 0.5

C13H19N (±0.2 kcal/mol):

- N[C@@H]1CCCC[C@H]1Cc1ccccc1: 0.0
- N[C@@H]1CCCC[C@@H]1Cc1ccccc1: 0.8

C11H10O2S (±0.6 kcal/mol):

- CSc1ccc2cc(C(C)=O)oc2c1: 0.0
- CSc1cc2ccc(C(C)=O)cc2o1: 0.3
- OCc1cc(S)oc1-c1ccccc1: 11.2
- CC(=O)Cc1ccc(-c2ccco2)s1: 11.9
- OCc1ccc(Oc2ccccc2)s1: 17.0
- C#Cc1cc(OC(C)=O)cc(SC)c1: 29.3
- C#CC(=O)Sc1ccc(CCO)cc1: 42.8

C10H9NO2 (±0.6 kcal/mol):

- N#CCc1ccc(CC(=O)O)cc1: 0.0
- CC(=O)Nc1ccc2ccoc2c1: 4.8
- CC(=O)c1ccc2cc(N)oc2c1: 8.0
- COC(=O)c1cccc(CC#N)c1: 8.2
- COC(=O)c1ccc(CC#N)cc1: 8.2
- CC(=O)Oc1ccc(CC#N)cc1: 9.6
- COc1ccc(-c2cnco2)cc1: 27.5
- C#Cc1cc(OC)cc(C(N)=O)c1: 42.8

C9H14BrNO (±0.2 kcal/mol):

- C=C[C@@H]1CC[C@@H](C(N)=O)[C@H](Br)C1: 0.0
- C=C[C@@H]1CC[C@@H](C(N)=O)[C@@H](Br)C1: 1.3
- C=C[C@@H]1CC[C@H](C(N)=O)[C@@H](Br)C1: 1.6
- C=C[C@@H]1CC[C@H](C(N)=O)[C@H](Br)C1: 2.0

C14H16 (±0.6 kcal/mol):

- Cc1cccc2ccc(C(C)C)cc12: 0.0
- CC(C)(C)c1ccc2ccccc2c1: 1.3
- Cc1ccc2cccc(C(C)C)c2c1: 1.4
- CCc1ccc2cccc(CC)c2c1: 1.8
- C#Cc1ccc(CC)c2c1CCCC2: 41.2
- C(#CC1CCCCC1)c1ccccc1: 42.2
- Cc1ccc(C#CC2CCCC2)cc1: 45.8
- C#Cc1cccc(CC2CCCC2)c1: 49.3

C9H9FO3 (±0.2 kcal/mol):

- O=C(/C=C/c1ccco1)OCCF: 0.0
- O=C(/C=C\c1ccco1)OCCF: 3.2

C15H19NO2 (±0.3 kcal/mol):

- CC(C)(C)[C@@H]1C[C@H]1/C=C/c1ccc([N+](=O)[O-])cc1: 0.0
- CC(C)(C)[C@@H]1C[C@H]1/C=C\c1ccc([N+](=O)[O-])cc1: 1.5
- CC(C)(C)[C@@H]1C[C@@H]1/C=C/c1ccc([N+](=O)[O-])cc1: 3.3
- CC(C)(C)[C@@H]1C[C@@H]1/C=C\c1ccc([N+](=O)[O-])cc1: 4.0